Proton affinities, computed (gas phase, 298.15 K, ±2 kJ/mol):

OB(O)c1noc(Cl)n1:

ion formed: atom | proton affinity (kJ/mol)
OB(O)c1noc(Cl)[nH+]1: N | 841
OB(O)c1nc(Cl)o[nH+]1: N | 819
OB([OH2+])c1noc(Cl)n1: O | 731

OB(O)n1ccnc1:

OB(O)n1cc[nH+]c1: N | 972
OB([OH2+])n1ccnc1: O | 712

OB(O)n1ccnn1:

OB(O)n1cc[nH+]n1: N | 929
OB(O)n1ccn[nH+]1: N | 900
OB([OH2+])n1ccnn1: O | 715

OB(O)n1cncn1:

OB(O)n1c[nH+]cn1: N | 900
OB(O)n1cnc[nH+]1: N | 869

OB(O)n1cnnc1:

OB(O)n1cn[nH+]c1: N | 945
OB([OH2+])n1cnnc1: O | 677

OB(O)n1cnnc1Cl:

OB(O)n1cn[nH+]c1Cl: N | 930
OB(O)n1c[nH+]nc1Cl: N | 928

OB(O)n1ncc2ccccc21:

OB(O)n1[nH+]cc2ccccc21: N | 917
OB([OH2+])n1ncc2ccccc21: O | 735

OB(O)n1nccc1Cl:

OB(O)n1[nH+]ccc1Cl: N | 902

OB(O)n1nccn1:

OB(O)n1ncc[nH+]1: N | 869
OB([OH2+])n1nccn1: O | 752

OB(O)n1nnc(C(F)(F)F)n1:

OB(O)n1n[nH+]c(C(F)(F)F)n1: N | 809
OB(O)n1nnc(C(F)(F)F)[nH+]1: N | 780
OB(O)n1nc(C(F)(F)F)n[nH+]1: N | 780
OB([OH2+])n1nnc(C(F)(F)F)n1: O | 685

OB(O)n1nnc(O)n1:

OB(O)n1n[nH+]c(O)n1: N | 859
OB(O)n1nnc(O)[nH+]1: N | 834
OB(O)n1nc(O)n[nH+]1: N | 817
OB(O)n1nnc([OH2+])n1: O | 664

OB(O)n1nnnc1Br:

OB(O)n1nn[nH+]c1Br: N | 881
OB(O)n1n[nH+]nc1Br: N | 872
OB(O)n1[nH+]nnc1Br: N | 836
OB([OH2+])n1nnnc1Br: O | 727